Torsional energies (calculated, isolated molecules, the rest relaxed at each angle, atoms numbered as in the SMILES, hydrogens last, machine-learned potential, ±0.1 kcal/mol)

O=C(O)C1C=CNC=C1

O1-C2-C4-C5 angle (degrees)	relative energy (kcal/mol)
0	0.0
30	0.4
60	0.9
90	0.4
120	0.0
150	0.4
180	0.9
210	0.4
240	0.0
270	0.4
300	0.9
330	0.4

C[S@@](=O)c1cc(=O)[nH]c(=O)[nH]1

C1-S2-C4-C5 angle (degrees)	relative energy (kcal/mol)
0	5.3
30	2.7
60	0.5
90	0.1
120	2.3
150	6.2
180	8.4
210	6.3
240	3.7
270	3.8
300	5.9
330	6.7